Reaction energies (calculated, gas phase, 298.15 K, machine-learned potential, ±0.7 kcal/mol):

reaction: heat of reaction (kcal/mol) | ΔG (kcal/mol)
- CC1CCN(S)C(=O)C1 + ClCl (chlorine) → CC1(Cl)CCN(S)C(=O)C1 + Cl (hydrogen chloride): -32.5 | -31.6
- CC1CCN(S)C(=O)C1 + ClCl (chlorine) → CC1CCN(S)C(=O)C1Cl + Cl (hydrogen chloride): -26.7 | -25.9
- CC1CCNC(=O)C1 + ClCl (chlorine) → CC1CC(=O)NCC1Cl + Cl (hydrogen chloride): -30.0 | -29.5
- CC1CCNC(=O)C1 + ClCl (chlorine) → CC1CCNC(=O)C1Cl + Cl (hydrogen chloride): -26.8 | -26.1
- CCC1CCN(Br)C(=O)C1 + ClCl (chlorine) → CCC1CC(=O)N(Br)CC1Cl + Cl (hydrogen chloride): -29.7 | -28.9
- CCC1CCN(Br)C(=O)C1 + ClCl (chlorine) → CCC1CCN(Br)C(=O)C1Cl + Cl (hydrogen chloride): -27.0 | -26.1
- CCC1CCN(Br)C(=O)C1 + C (methane) → CC (ethane) + CC1CCN(Br)C(=O)C1: 2.3 | 1.4
- CCC1CCN(C#N)C(=O)C1 + C (methane) → CC (ethane) + CC1CCN(C#N)C(=O)C1: 2.3 | 1.5
- CCC1CCN(C#N)C(=O)C1 + O (water) → CCC1CCN(C(N)=O)C(=O)C1: -35.4 | -23.5
- CCC1CCN(C#N)C(=O)C1 + ClCl (chlorine) → CCC1CC(=O)N(C#N)CC1Cl + Cl (hydrogen chloride): -29.3 | -28.5
- CCC1CCN(C#N)C(=O)C1 + ClCl (chlorine) → CC(Cl)C1CCN(C#N)C(=O)C1 + Cl (hydrogen chloride): -30.8 | -29.9
- CCC1CCN(C(=O)O)C(=O)C1 + CO (methanol) → CCC1CCN(C(=O)OC)C(=O)C1 + O (water): 3.7 | 4.1
- CCC1CCN(C(=O)O)C(=O)C1 + CN (methylamine) → CCC1CCN(C(=O)NC)C(=O)C1 + O (water): -6.8 | -6.4
- CCC1CCN(C(=O)O)C(=O)C1 + C (methane) → CC (ethane) + CC1CCN(C(=O)O)C(=O)C1: 2.4 | 1.5
- CCC1CCN(C(=O)O)C(=O)C1 + ClCl (chlorine) → CCC1CC(=O)N(C(=O)O)CC1Cl + Cl (hydrogen chloride): -29.9 | -29.2
- CCC1CCN(C(=O)O)C(=O)C1 + ClCl (chlorine) → O=C(O)N1CCC(CCCl)CC1=O + Cl (hydrogen chloride): -28.3 | -27.4
- CCC1CCN(C(=O)OC)C(=O)C1 + C (methane) → CC (ethane) + COC(=O)N1CCC(C)CC1=O: 2.3 | 1.5
- CCC1CCN(C(=O)OC)C(=O)C1 + ClCl (chlorine) → COC(=O)N1CCC(CCCl)CC1=O + Cl (hydrogen chloride): -28.6 | -27.6
- CCC1CCN(C(=O)OC)C(=O)C1 + ClCl (chlorine) → CCC1CCN(C(=O)OC)C(=O)C1Cl + Cl (hydrogen chloride): -27.4 | -26.3
- CCC1CCN(C(=O)OC)C(=O)C1 + O (water) → CCC1CCN(C(=O)O)C(=O)C1 + CO (methanol): -3.7 | -4.1